**Calculated conformers (gas phase, atoms numbered as in the SMILES, hydrogens last, ±0.1 kcal/mol)**

**O[C@H]1C[C@@H](CN/C(=N/[C@]23CCCN[C@H]2NCC3)C2CCC2)CO1**

conformer	shape	energy above the lowest (kcal/mol)
1	H24-O1-C2-C3 -49°; C3-C4-C5-N6 61°; C4-C5-N6-C7 178°; C5-N6-C7-N8 12°; C7-N8-C9-C10 -60°; N8 on C9 equatorial; C17 on C9 axial; N15 on C14 equatorial; hydrogen bond N6-H···O23 2.22 Å	0.00
2	H24-O1-C2-C3 -170°; C3-C4-C5-N6 171°; C4-C5-N6-C7 -106°; C5-N6-C7-N8 10°; C7-N8-C9-C10 -53°; N8 on C9 axial; C17 on C9 equatorial; N15 on C14 axial; hydrogen bond N13-H···O23 2.24 Å	2.71
3	H24-O1-C2-C3 -164°; C3-C4-C5-N6 176°; C4-C5-N6-C7 -108°; C5-N6-C7-N8 13°; C7-N8-C9-C10 65°; N8 on C9 equatorial; C17 on C9 axial; N15 on C14 equatorial	3.69
4	H24-O1-C2-C3 -60°; C3-C4-C5-N6 -179°; C4-C5-N6-C7 -101°; C5-N6-C7-N8 11°; C7-N8-C9-C10 -75°; N8 on C9 axial; C17 on C9 equatorial; N15 on C14 axial	4.55
5	H24-O1-C2-C3 -68°; C3-C4-C5-N6 -178°; C4-C5-N6-C7 -174°; C5-N6-C7-N8 11°; C7-N8-C9-C10 -74°; N8 on C9 axial; C17 on C9 equatorial; N15 on C14 axial	5.10

**O[C@H]1C[C@H](N[C@H]2CCC[C@H]3SCC[C@H]4CCO[C@]432)[C@H](Cl)CCN1**

conformer	shape	energy above the lowest (kcal/mol)
1	H24-O1-C2-C3 -172°; C3-C4-N5-C6 160°; C4-N5-C6-C7 101°	0.00
2	H24-O1-C2-C3 -171°; C3-C4-N5-C6 68°; C4-N5-C6-C7 90°	1.37
3	H24-O1-C2-C3 -171°; C3-C4-N5-C6 161°; C4-N5-C6-C7 113°	1.99
4	H24-O1-C2-C3 -169°; C3-C4-N5-C6 89°; C4-N5-C6-C7 -38°	2.23
5	H24-O1-C2-C3 -170°; C3-C4-N5-C6 159°; C4-N5-C6-C7 128°	2.85

**O[C@H]1C[C@H](N[C@@H]2CCC[C@H]3SCC[C@H]4CCO[C@@]423)[C@H](Cl)CCN1**

conformer	shape	energy above the lowest (kcal/mol)
1	H24-O1-C2-C3 -52°; C3-C4-N5-C6 68°; C4-N5-C6-C7 -115°; N5 on C6 axial; S11 on C10 equatorial; O17 on C18 axial; C14 on C18 equatorial; C9 on C10 equatorial; C15 on C14 equatorial; O17 on C18 axial; C6 on C18 equatorial	0.00
2	H24-O1-C2-C3 46°; C3-C4-N5-C6 177°; C4-N5-C6-C7 -55°; N5 on C6 axial; S11 on C10 equatorial; O17 on C18 axial; C14 on C18 equatorial; C9 on C10 equatorial; C15 on C14 equatorial; O17 on C18 axial; C6 on C18 equatorial	1.01
3	H24-O1-C2-C3 -161°; C3-C4-N5-C6 90°; C4-N5-C6-C7 -77°	2.18
4	H24-O1-C2-C3 156°; C3-C4-N5-C6 -63°; C4-N5-C6-C7 -103°; N5 on C6 axial; S11 on C10 equatorial; O17 on C18 axial; C14 on C18 equatorial; C9 on C10 equatorial; C15 on C14 equatorial; O17 on C18 axial; C6 on C18 equatorial	4.59
5	H24-O1-C2-C3 153°; C3-C4-N5-C6 51°; C4-N5-C6-C7 -159°; N5 on C6 axial; S11 on C10 equatorial; O17 on C18 axial; C14 on C18 equatorial; C9 on C10 equatorial; C15 on C14 equatorial; O17 on C18 axial; C6 on C18 equatorial	6.12

**O[C@H]1C[C@H](N[C@@H]2CCC[C@H]3SCC[C@@H]4CCO[C@]423)[C@H](Cl)CCN1**

conformer	shape	energy above the lowest (kcal/mol)
1	H24-O1-C2-C3 -172°; C3-C4-N5-C6 68°; C4-N5-C6-C7 -141°; N5 on C6 equatorial; S11 on C10 axial; O17 on C18 axial; C14 on C18 equatorial; C9 on C10 equatorial; C15 on C14 axial; O17 on C18 equatorial; C6 on C18 axial	0.00
2	H24-O1-C2-C3 -170°; C3-C4-N5-C6 164°; C4-N5-C6-C7 -58°; N5 on C6 equatorial; S11 on C10 axial; O17 on C18 axial; C14 on C18 equatorial; C9 on C10 equatorial; C15 on C14 axial; O17 on C18 equatorial; C6 on C18 axial	2.62
3	H24-O1-C2-C3 -159°; C3-C4-N5-C6 119°; C4-N5-C6-C7 -71°; N5 on C6 equatorial; S11 on C10 axial; O17 on C18 axial; C14 on C18 equatorial; C9 on C10 equatorial; C15 on C14 axial; O17 on C18 equatorial; C6 on C18 axial	2.90
4	H24-O1-C2-C3 -84°; C3-C4-N5-C6 72°; C4-N5-C6-C7 -134°; N5 on C6 equatorial; S11 on C10 axial; O17 on C18 axial; C14 on C18 equatorial; C9 on C10 equatorial; C15 on C14 axial; O17 on C18 equatorial; C6 on C18 axial	3.24